**Isomers (calculated, isolated molecules, 298.15 K)**

C11H14BrFO (±0.6 kcal/mol):

isomer,ΔH relative to the lowest isomer listed (kcal/mol)
OCC[C@H](Br)CCc1ccc(F)cc1,0.0
COc1ccc([C@H](Br)CCCF)cc1,8.7

C7H14N2 (±0.19 kcal/mol):

isomer,ΔH relative to the lowest isomer listed (kcal/mol)
NC/C=C(\CN)C1CC1,0.0
NC/C=C(/CN)C1CC1,0.1